Computed bonds broken and formed (isolated molecules, 298.15 K, bond dissociation enthalpies in kcal/mol, ±0.5 kcal/mol):

C=CCC(=NO)N(C)C + O -> C=CCO + CN(C)C=NO
Broken: C-C in C=CCC(=NO)N(C)C 80.8, O-H in O 118.6
Formed: C-O in C=CCO 79.2, C-H in CN(C)C=NO 104.6
ΔH = 199.4 - 183.8 = 15.6 kcal/mol

C=CCC(=NO)SC + C -> CC + C=CCC(S)=NO
Broken: C-S in C=CCC(=NO)SC 68.9, C-H in C 104.7
Formed: C-C in CC 90.0, S-H in C=CCC(S)=NO 83.9
ΔH = 173.6 - 173.9 = -0.3 kcal/mol

C=CCC(CC)=NO + CCl -> CCC(C)=NO + C=CCCl
Broken: C-C in C=CCC(CC)=NO 81.3, C-Cl in CCl 83.6
Formed: C-C in CCC(C)=NO 96.8, C-Cl in C=CCCl 69.4
ΔH = 164.9 - 166.2 = -1.3 kcal/mol